## Reaction enthalpies from bond strengths (calculated, isolated molecules, 298.15 K, bond dissociation enthalpies in kJ/mol, ±3 kJ/mol)

CC(C)OC(=O)Cc1ccc(C(F)(F)F)cc1 + hydrogen, [H][H] → CC(C)OC=O + Cc1ccc(C(F)(F)F)cc1; broken C-C in CC(C)OC(=O)Cc1ccc(C(F)(F)F)cc1 335.2, H-H in hydrogen, [H][H] 435.4; formed C-H in CC(C)OC=O 412.0, C-H in Cc1ccc(C(F)(F)F)cc1 375.8; ΔH 770.6 - 787.8 = -17.2 kJ/mol